Tautomers (computed, isolated molecules, 298.15 K, ±0.3 kcal/mol)

{"tautomer_a": "NNc1nnno1", "tautomer_b": "NN=c1nn[nH]o1", "delta_h_a_to_b_kcal_per_mol": 26.2, "delta_g_a_to_b_kcal_per_mol": 26.6}
{"tautomer_a": "NNc1nnno1", "tautomer_b": "NN=c1[nH]nno1", "delta_h_a_to_b_kcal_per_mol": 10.9, "delta_g_a_to_b_kcal_per_mol": 10.6}
{"tautomer_a": "NNc1nnno1", "tautomer_b": "N=NC1=NNNO1", "delta_h_a_to_b_kcal_per_mol": 46.5, "delta_g_a_to_b_kcal_per_mol": 46.8}